# Reaction enthalpies from bond strengths, computed (gas phase, 298.15 K, bond dissociation enthalpies in kJ/mol, machine-learned potential, ±2 kJ/mol)

C=C(COC)C1CC1 + Cl -> ClC1CC1 + C=CCOC
Broken: C-C in C=C(COC)C1CC1 457.5, Cl-H in Cl 431.1
Formed: C-Cl in ClC1CC1 383.8, C-H in C=CCOC 456.5
ΔH = 888.6 - 840.3 = 48.3 kJ/mol

C=C(Cl)C1CC1 + S -> C=C(S)C1CC1 + Cl
Broken: C-Cl in C=C(Cl)C1CC1 388.0, S-H in S 380.5
Formed: C-S in C=C(S)C1CC1 351.0, Cl-H in Cl 431.1
ΔH = 768.5 - 782.1 = -13.6 kJ/mol

C=C(SC)C1CC1 + Br -> C=C(Br)C1CC1 + CS
Broken: C-S in C=C(SC)C1CC1 343.8, Br-H in Br 364.7
Formed: C-Br in C=C(Br)C1CC1 326.4, S-H in CS 360.3
ΔH = 708.5 - 686.7 = 21.8 kJ/mol

C=CC(=CCN)C1CC1 + OO -> C=CC(=CCO)C1CC1 + NO
Broken: C-N in C=CC(=CCN)C1CC1 269.6, O-O in OO 209.5
Formed: C-O in C=CC(=CCO)C1CC1 304.4, N-O in NO 265.9
ΔH = 479.1 - 570.3 = -91.2 kJ/mol